**Calculated conformers of COC(=O)[C@H]1C[C@H]2[C@@H](CCC[C@@H]2C(=O)Nc2c[nH]cn2)O1 (isolated molecules, atoms numbered as in the SMILES, hydrogens last, ±0.004 eV)**

conformer	shape	relative energy (eV)
1	C1-O2-C3-O4 2°; O2-C3-C5-C6 88°; C11-C12-C13-O14 -83°; C12-C13-N15-C16 -175°; C13-N15-C16-C17 -2°; C6 on C7 equatorial; O21 on C8 equatorial; C13 on C12 equatorial	0.000
2	C1-O2-C3-O4 1°; O2-C3-C5-C6 -80°; C11-C12-C13-O14 -57°; C12-C13-N15-C16 179°; C13-N15-C16-C17 1°; C6 on C7 equatorial; O21 on C8 equatorial; C13 on C12 equatorial	0.005
3	C1-O2-C3-O4 2°; O2-C3-C5-C6 94°; C11-C12-C13-O14 169°; C12-C13-N15-C16 -178°; C13-N15-C16-C17 0°; C6 on C7 equatorial; O21 on C8 equatorial; C13 on C12 equatorial	0.026
4	C1-O2-C3-O4 -3°; O2-C3-C5-C6 160°; C11-C12-C13-O14 77°; C12-C13-N15-C16 177°; C13-N15-C16-C17 0°; C6 on C7 equatorial; O21 on C8 equatorial; C13 on C12 equatorial	0.032
5	C1-O2-C3-O4 -2°; O2-C3-C5-C6 152°; C11-C12-C13-O14 -50°; C12-C13-N15-C16 177°; C13-N15-C16-C17 -1°; C6 on C7 equatorial; O21 on C8 equatorial; C13 on C12 equatorial	0.032